## Electron affinities of radicals, calculated (gas phase, 298.15 K, machine-learned potential, ±0.5 kcal/mol)

radical	anion	electron affinity (kcal/mol)
[NH]CCC(=O)OCC(F)(F)F	[NH-]CCC(=O)OCC(F)(F)F	28.9
NC[CH]C(=O)OCC(F)(F)F	NC[CH-]C(=O)OCC(F)(F)F	49.5
[CH2]C(=O)OC(N)C(=O)OCC=O	[CH2-]C(=O)OC(N)C(=O)OCC=O	54.1
CC(=O)O[C](N)C(=O)OCC=O	CC(=O)O[C-](N)C(=O)OCC=O	39.9
CC(=O)OC(N)C(=O)O[CH]C=O	CC(=O)OC(N)C(=O)O[CH-]C=O	53.0
[CH2]C(=O)Oc1cscc1Br	[CH2-]C(=O)Oc1cscc1Br	53.8